Conformers (computed, isolated molecules, atoms numbered as in the SMILES, hydrogens last, ±0.1 kcal/mol)

COC(=O)[C@@]1(C(C)=O)N[C@@H]([C@@H](F)n2cnnn2)C[C@H]1/C=N\O

conformer: shape | relative energy (kcal/mol)
- 1: C1-O2-C3-O4 -3°; O2-C3-C5-C6 57°; C3-C5-C6-C7 55°; N9-C10-C11-F12 -65°; C10-C11-N13-C14 -75°; hydrogen bond N9-H···O22 2.29 Å | 0.00
- 2: C1-O2-C3-O4 -2°; O2-C3-C5-C6 59°; C3-C5-C6-C7 43°; N9-C10-C11-F12 -173°; C10-C11-N13-C14 -42° | 0.50
- 3: C1-O2-C3-O4 6°; O2-C3-C5-C6 66°; C3-C5-C6-C7 -167°; N9-C10-C11-F12 -177°; C10-C11-N13-C14 134° | 0.68
- 4: C1-O2-C3-O4 -5°; O2-C3-C5-C6 43°; C3-C5-C6-C7 44°; N9-C10-C11-F12 69°; C10-C11-N13-C14 153°; hydrogen bond N9-H···O4 2.18 Å | 1.20
- 5: C1-O2-C3-O4 -5°; O2-C3-C5-C6 42°; C3-C5-C6-C7 53°; N9-C10-C11-F12 -68°; C10-C11-N13-C14 -81°; hydrogen bond N9-H···O4 2.17 Å | 2.17

COC(=O)[C@@]1(C(C)=O)N[C@H]([C@@H](F)n2cnnn2)C[C@H]1/C=N/O

- 1: C1-O2-C3-O4 -1°; O2-C3-C5-C6 56°; C3-C5-C6-C7 54°; N9-C10-C11-F12 65°; C10-C11-N13-C14 -52°; hydrogen bond N9-H···O4 2.20 Å | 0.00
- 2: C1-O2-C3-O4 -5°; O2-C3-C5-C6 42°; C3-C5-C6-C7 69°; N9-C10-C11-F12 -58°; C10-C11-N13-C14 -60°; hydrogen bond N9-H···O4 2.20 Å | 0.63
- 3: C1-O2-C3-O4 0°; O2-C3-C5-C6 -176°; C3-C5-C6-C7 -54°; N9-C10-C11-F12 -53°; C10-C11-N13-C14 -39°; hydrogen bond N9-H···O8 2.06 Å | 3.31
- 4: C1-O2-C3-O4 -5°; O2-C3-C5-C6 38°; C3-C5-C6-C7 62°; N9-C10-C11-F12 -53°; C10-C11-N13-C14 -29° | 4.08

COC(=O)[C@@]1(C(C)=O)NCCO1

- 1: C1-O2-C3-O4 -1°; O2-C3-C5-C6 164°; C3-C5-C6-C7 -54°; hydrogen bond N9-H···O8 2.10 Å | 0.00
- 2: C1-O2-C3-O4 3°; O2-C3-C5-C6 -33°; C3-C5-C6-C7 -57°; hydrogen bond N9-H···O8 2.16 Å | 0.32
- 3: C1-O2-C3-O4 4°; O2-C3-C5-C6 64°; C3-C5-C6-C7 -162°; hydrogen bond N9-H···O4 2.15 Å | 0.76
- 4: C1-O2-C3-O4 -3°; O2-C3-C5-C6 157°; C3-C5-C6-C7 -64°; hydrogen bond N9-H···O8 2.15 Å | 0.95

COC(=O)[C@]1([C@@H](C)O)C[C@H](S[C@]2(Cl)CCc3n[nH]nc32)C1

- 1: C1-O2-C3-O4 -1°; O2-C3-C5-C6 153°; C3-C5-C6-C7 -61°; C5-C6-O8-H29 -57°; C9-C10-S11-C12 84°; hydrogen bond O8-H···O4 2.03 Å | 0.00
- 2: C1-O2-C3-O4 -2°; O2-C3-C5-C6 152°; C3-C5-C6-C7 -62°; C5-C6-O8-H29 -56°; C9-C10-S11-C12 162°; hydrogen bond O8-H···O4 2.02 Å | 0.60
- 3: C1-O2-C3-O4 0°; O2-C3-C5-C6 -178°; C3-C5-C6-C7 179°; C5-C6-O8-H29 65°; C9-C10-S11-C12 167°; hydrogen bond O8-H···O4 2.06 Å | 0.61
- 4: C1-O2-C3-O4 0°; O2-C3-C5-C6 59°; C3-C5-C6-C7 57°; C5-C6-O8-H29 -76°; C9-C10-S11-C12 158° | 2.50
- 5: C1-O2-C3-O4 0°; O2-C3-C5-C6 -119°; C3-C5-C6-C7 63°; C5-C6-O8-H29 68°; C9-C10-S11-C12 74° | 2.58

COC(=O)[C@@]1(C(F)(F)F)CCN[C@@H]2CCSC[C@@H]21

- 1: C1-O2-C3-O4 1°; O2-C3-C5-C6 47°; C3-C5-C6-F7 -72° | 0.00
- 2: C1-O2-C3-O4 2°; O2-C3-C5-C6 53°; C3-C5-C6-F7 -72° | 0.01
- 3: C1-O2-C3-O4 -3°; O2-C3-C5-C6 -89°; C3-C5-C6-F7 -66° | 0.92
- 4: C1-O2-C3-O4 1°; O2-C3-C5-C6 69°; C3-C5-C6-F7 175° | 4.23
- 5: C1-O2-C3-O4 -2°; O2-C3-C5-C6 -89°; C3-C5-C6-F7 -176° | 5.05

COC(=O)[C@@]1(C(F)(F)F)CCN[C@@H]2CCSC[C@H]21

- 1: C1-O2-C3-O4 -3°; O2-C3-C5-C6 -59°; C3-C5-C6-F7 -162°; C3 on C5 axial; C6 on C5 equatorial; C14 on C13 equatorial; C17 on C18 equatorial; N12 on C13 equatorial; C5 on C18 equatorial | 0.00
- 2: C1-O2-C3-O4 0°; O2-C3-C5-C6 16°; C3-C5-C6-F7 -63°; C3 on C5 axial; C6 on C5 equatorial; C14 on C13 equatorial; C17 on C18 equatorial; N12 on C13 equatorial; C5 on C18 equatorial | 1.14
- 3: C1-O2-C3-O4 1°; O2-C3-C5-C6 99°; C3-C5-C6-F7 -50°; C3 on C5 axial; C6 on C5 equatorial; C14 on C13 equatorial; C17 on C18 equatorial; N12 on C13 equatorial; C5 on C18 equatorial | 1.68